Effects of one substituent, computed (isolated molecules, 298.15 K, ±0.02 eV)

Bond dissociation enthalpy

substituent: molecule, product, bond dissociation enthalpy (eV)
isopropyl: CC(C)N1CCOC(CO)C1, CC(C)N1[CH]COC(CO)C1 + [H], 3.987
dimethylamino: CN(C)N1CCOC(CO)C1, CN(C)N1[CH]COC(CO)C1 + [H], 4.042
methylthio: CSN1CCOC(CO)C1, CSN1[CH]COC(CO)C1 + [H], 4.068
methoxy: CON1CCOC(CO)C1, CON1[CH]COC(CO)C1 + [H], 4.172
trifluoromethyl: OCC1CN(C(F)(F)F)CCO1, OCC1CN(C(F)(F)F)[CH]CO1 + [H], 4.176
acetoxy: CC(=O)ON1CCOC(CO)C1, CC(=O)ON1[CH]COC(CO)C1 + [H], 4.177
hydroxy: OCC1CN(O)CCO1, OCC1CN(O)[CH]CO1 + [H], 4.180
mercapto: OCC1CN(S)CCO1, OCC1CN(S)[CH]CO1 + [H], 4.183

substituent: molecule, product, bond dissociation enthalpy (eV)
methyl: C=C(O)CC, [CH]=C(O)CC + [H], 4.920
4-fluorophenyl: C=C(O)Cc1ccc(F)cc1, [CH]=C(O)Cc1ccc(F)cc1 + [H], 4.924
2-thienyl: C=C(O)Cc1cccs1, [CH]=C(O)Cc1cccs1 + [H], 4.926
chloromethyl: C=C(O)CCCl, [CH]=C(O)CCCl + [H], 4.926
propargyl: C#CCCC(=C)O, [CH]=C(O)CCC#C + [H], 4.928
4-nitrophenyl: C=C(O)Cc1ccc([N+](=O)[O-])cc1, [CH]=C(O)Cc1ccc([N+](=O)[O-])cc1 + [H], 4.931
hydroxy: C=C(O)CO, [CH]=C(O)CO + [H], 4.937
methylsulfinyl: C=C(O)CS(C)=O, [CH]=C(O)CS(C)=O + [H], 4.998

Oxime formation with NO

substituent: molecule, product, reaction enthalpy (eV)
difluoromethyl: Cc1ccc(CC(=O)CC(F)F)cc1, Cc1ccc(CC(CC(F)F)=NO)cc1 + O, -0.540
carbamoyl: Cc1ccc(CC(=O)CC(N)=O)cc1, Cc1ccc(CC(CC(N)=O)=NO)cc1 + O, -0.526
silyl: Cc1ccc(CC(=O)C[SiH3])cc1, Cc1ccc(CC(C[SiH3])=NO)cc1 + O, -0.501
H: CC(=O)Cc1ccc(C)cc1, CC(Cc1ccc(C)cc1)=NO + O, -0.493
cyano: Cc1ccc(CC(=O)CC#N)cc1, Cc1ccc(CC(CC#N)=NO)cc1 + O, -0.489
cyclobutyl: Cc1ccc(CC(=O)CC2CCC2)cc1, Cc1ccc(CC(CC2CCC2)=NO)cc1 + O, -0.464
methoxymethyl: COCCC(=O)Cc1ccc(C)cc1, COCCC(Cc1ccc(C)cc1)=NO + O, -0.459
2-hydroxyethyl: Cc1ccc(CC(=O)CCCO)cc1, Cc1ccc(CC(CCCO)=NO)cc1 + O, -0.418